Calculated bond dissociation enthalpy by substituent (isolated molecules, 298.15 K, from a machine-learned potential, ±2 kJ/mol)

| substituent | molecule | product | bond dissociation enthalpy (kJ/mol) |
| --- | --- | --- | --- |
| trifluoromethyl | CC(=O)Nc1cocc1C(F)(F)F | CC(=O)Nc1co[c]c1C(F)(F)F + [H] | 505 |
| hydroxy | CC(=O)Nc1cocc1O | CC(=O)Nc1co[c]c1O + [H] | 506 |
| H | CC(=O)Nc1ccoc1 | CC(=O)Nc1c[c]oc1 + [H] | 501 |
| methyl | CC(=O)Nc1cocc1C | CC(=O)Nc1co[c]c1C + [H] | 501 |
| acetoxy | CC(=O)Nc1cocc1OC(C)=O | CC(=O)Nc1co[c]c1OC(C)=O + [H] | 507 |
| aminomethyl | CC(=O)Nc1cocc1CN | CC(=O)Nc1co[c]c1CN + [H] | 500 |
| fluoro | CC(=O)Nc1cocc1F | CC(=O)Nc1co[c]c1F + [H] | 509 |
| carboxy | CC(=O)Nc1cocc1C(=O)O | CC(=O)Nc1co[c]c1C(=O)O + [H] | 504 |